Bond dissociation enthalpy by substituent (calculated, gas phase, 298.15 K, from a machine-learned potential, ±0.03 eV):

substituent	molecule	product	bond dissociation enthalpy (eV)
nitro	O=C(OC[N+](=O)[O-])C(O)[N+](=O)[O-]	O=[C]C(O)[N+](=O)[O-] + [O]C[N+](=O)[O-]	4.273
methoxy	COCOC(=O)C(O)[N+](=O)[O-]	COC[O] + O=[C]C(O)[N+](=O)[O-]	4.327
cyano	N#CCOC(=O)C(O)[N+](=O)[O-]	N#CC[O] + O=[C]C(O)[N+](=O)[O-]	4.349
methylsulfonyl	CS(=O)(=O)COC(=O)C(O)[N+](=O)[O-]	CS(=O)(=O)C[O] + O=[C]C(O)[N+](=O)[O-]	4.393
cyclopropyl	O=C(OCC1CC1)C(O)[N+](=O)[O-]	O=[C]C(O)[N+](=O)[O-] + [O]CC1CC1	4.473
methyl	CCOC(=O)C(O)[N+](=O)[O-]	CC[O] + O=[C]C(O)[N+](=O)[O-]	4.475
dimethylamino	CN(C)COC(=O)C(O)[N+](=O)[O-]	CN(C)C[O] + O=[C]C(O)[N+](=O)[O-]	4.490
benzyl	O=C(OCCc1ccccc1)C(O)[N+](=O)[O-]	O=[C]C(O)[N+](=O)[O-] + [O]CCc1ccccc1	4.535

substituent	molecule	product	bond dissociation enthalpy (eV)
benzyl	O=C(CS)Nc1cccc(Cc2ccccc2)c1	O=C(CS)Nc1c[c]cc(Cc2ccccc2)c1 + [H]	4.878
tert-butyl	CC(C)(C)c1cccc(NC(=O)CS)c1	CC(C)(C)c1c[c]cc(NC(=O)CS)c1 + [H]	4.880
methyl	Cc1cccc(NC(=O)CS)c1	Cc1c[c]cc(NC(=O)CS)c1 + [H]	4.884
phenyl	O=C(CS)Nc1cccc(-c2ccccc2)c1	O=C(CS)Nc1c[c]cc(-c2ccccc2)c1 + [H]	4.888
bromo	O=C(CS)Nc1cccc(Br)c1	O=C(CS)Nc1c[c]cc(Br)c1 + [H]	4.889
acetamido	CC(=O)Nc1cccc(NC(=O)CS)c1	CC(=O)Nc1c[c]cc(NC(=O)CS)c1 + [H]	4.893
mercapto	O=C(CS)Nc1cccc(S)c1	O=C(CS)Nc1c[c]cc(S)c1 + [H]	4.897
trifluoromethyl	O=C(CS)Nc1cccc(C(F)(F)F)c1	O=C(CS)Nc1c[c]cc(C(F)(F)F)c1 + [H]	4.911

substituent	molecule	product	bond dissociation enthalpy (eV)
acetoxy	CC(=O)OCOC(=O)OC[Si](C)(C)C	CC(=O)OC[O] + C[Si](C)(C)CO[C]=O	4.266
acetyl	CC(=O)COC(=O)OC[Si](C)(C)C	CC(=O)C[O] + C[Si](C)(C)CO[C]=O	4.393
trifluoromethyl	C[Si](C)(C)COC(=O)OCC(F)(F)F	C[Si](C)(C)CO[C]=O + [O]CC(F)(F)F	4.395
mercapto	C[Si](C)(C)COC(=O)OCS	C[Si](C)(C)CO[C]=O + [O]CS	4.396
propargyl	C#CCCOC(=O)OC[Si](C)(C)C	C#CCC[O] + C[Si](C)(C)CO[C]=O	4.402
H	COC(=O)OC[Si](C)(C)C	C[O] + C[Si](C)(C)CO[C]=O	4.418